**Computed conformers of O=[N+]([O-])[C@H]1CC[C@@H](c2ccc(F)cc2)C1 (gas phase, atoms numbered as in the SMILES, hydrogens last, ±0.1 kcal/mol)**

conformer: shape | ΔE (kcal/mol)
1: O1-N2-C4-C5 -82°; C6-C7-C8-C9 -117° | 0.00
2: O1-N2-C4-C5 133°; C6-C7-C8-C9 -177° | 1.44
3: O1-N2-C4-C5 -58°; C6-C7-C8-C9 56° | 1.78